Tautomers (calculated, isolated molecules, 298.15 K, from a machine-learned potential, ±0.018 eV)

| tautomer A | tautomer B | ΔH (A to B) (eV) | ΔG (A to B) (eV) | B at equilibrium (%) |
| --- | --- | --- | --- | --- |
| CSc1c[nH]c(SC)n1 | CSc1cnc(SC)[nH]1 | 0.081 | 0.091 | 3 |